Computed electron affinities of radicals (gas phase, 298.15 K, ±2 kJ/mol)

radical: anion, electron affinity (kJ/mol)
O=C[CH]C(=O)CC(F)(F)F: O=C[CH-]C(=O)CC(F)(F)F, 315
O=CCC(=O)[CH]C(F)(F)F: O=CCC(=O)[CH-]C(F)(F)F, 309
[NH]C=CC(=O)CCF: [NH-]C=CC(=O)CCF, 254
NC=CC(=O)[CH]CF: NC=CC(=O)[CH-]CF, 202
CCc1coc([N]C(C)=O)n1: CCc1coc([N-]C(C)=O)n1, 266
[CH2]C(=O)Nc1nc(CC)co1: [CH2-]C(=O)Nc1nc(CC)co1, 196
N[C](CCO)C(=O)O: N[C-](CCO)C(=O)O, 137
[CH2]C(=O)OC(C=C)OCC=C: C=CCOC(C=C)OC([CH2-])=O, 207
COCC(C[O])c1ccc(F)cc1: COCC(C[O-])c1ccc(F)cc1, 223
N#C[CH]NCS: N#C[CH-]NCS, 125
N#CCNC[S]: N#CCNC[S-], 255